Bond strengths of C#CCC=CC=CN (computed, isolated molecules, 298.15 K, ±1.9 kJ/mol):

bond: radicals formed; bond dissociation enthalpy (kJ/mol)
C-H: [C]#CCC=CC=CN + hydrogen atom ([H]); 558
C-C: [CH]=CCC#C + [CH]=CN; 498
C-H: C#CC[C]=CC=CN + hydrogen atom ([H]); 462
C-H: C#CCC=CC=[C]N + hydrogen atom ([H]); 450
C-H: C#CCC=C[C]=CN + hydrogen atom ([H]); 440
C-C: [C]#C + [CH2]C=CC=CN; 432
C-N: [CH]=CC=CCC#C + amino radical ([NH2]); 432
C-H: C#CCC=[C]C=CN + hydrogen atom ([H]); 416
C-C: C#C[CH2] + [CH]=CC=CN; 378
N-H: C#CCC=CC=C[NH] + hydrogen atom ([H]); 339
C-H: C#C[CH]C=CC=CN + hydrogen atom ([H]); 304